Calculated conformers (gas phase, atoms numbered as in the SMILES, hydrogens last, ±0.004 eV)

O=C[C@H](NC(F)F)C(=O)O

conformer: shape, energy above the lowest (eV)
- 1: O1-C2-C3-N4 -6°; C2-C3-N4-C5 132°; C3-N4-C5-F6 -54°; C2-C3-C8-O9 -61°; C3-C8-O10-H15 2°; hydrogen bond N4-H···O1 2.11 Å; hydrogen bond O10-H···N4 2.01 Å, 0.000
- 2: O1-C2-C3-N4 171°; C2-C3-N4-C5 94°; C3-N4-C5-F6 -62°; C2-C3-C8-O9 138°; C3-C8-O10-H15 12°; hydrogen bond N4-H···O9 2.12 Å; hydrogen bond O10-H···O1 1.84 Å, 0.030
- 3: O1-C2-C3-N4 -8°; C2-C3-N4-C5 131°; C3-N4-C5-F6 68°; C2-C3-C8-O9 -60°; C3-C8-O10-H15 2°; hydrogen bond N4-H···O1 2.13 Å; hydrogen bond O10-H···N4 2.01 Å, 0.089
- 4: O1-C2-C3-N4 -8°; C2-C3-N4-C5 139°; C3-N4-C5-F6 -56°; C2-C3-C8-O9 -64°; C3-C8-O10-H15 -179°; hydrogen bond N4-H···O1 2.14 Å, 0.092
- 5: O1-C2-C3-N4 -9°; C2-C3-N4-C5 76°; C3-N4-C5-F6 59°; C2-C3-C8-O9 136°; C3-C8-O10-H15 -178°, 0.144

O=C[C@H](N[C@H]1CO1)C(=O)O

- 1: O1-C2-C3-N4 -6°; C2-C3-N4-C5 136°; C3-N4-C5-C6 -140°; C2-C3-C8-O9 -65°; C3-C8-O10-H17 1°; hydrogen bond N4-H···O1 2.13 Å; hydrogen bond O10-H···N4 1.96 Å, 0.000
- 2: O1-C2-C3-N4 -5°; C2-C3-N4-C5 121°; C3-N4-C5-C6 -29°; C2-C3-C8-O9 -56°; C3-C8-O10-H17 1°; hydrogen bond N4-H···O1 2.16 Å; hydrogen bond O10-H···N4 1.94 Å, 0.101
- 3: O1-C2-C3-N4 -12°; C2-C3-N4-C5 156°; C3-N4-C5-C6 -140°; C2-C3-C8-O9 128°; C3-C8-O10-H17 -178°, 0.102
- 4: O1-C2-C3-N4 -14°; C2-C3-N4-C5 152°; C3-N4-C5-C6 -137°; C2-C3-C8-O9 -49°; C3-C8-O10-H17 179°, 0.108
- 5: O1-C2-C3-N4 -14°; C2-C3-N4-C5 -56°; C3-N4-C5-C6 -162°; C2-C3-C8-O9 -47°; C3-C8-O10-H17 -7°; hydrogen bond O10-H···N4 2.23 Å; hydrogen bond O10-H···O7 1.92 Å, 0.161

O=C[C@H](Nc1ccc(F)cc1)C(=O)O

- 1: O1-C2-C3-N4 -7°; C2-C3-N4-C5 142°; C3-N4-C5-C6 -148°; C2-C3-C12-O13 -66°; C3-C12-O14-H22 1°; hydrogen bond N4-H···O1 2.13 Å, 0.000
- 2: O1-C2-C3-N4 174°; C2-C3-N4-C5 87°; C3-N4-C5-C6 -21°; C2-C3-C12-O13 138°; C3-C12-O14-H22 11°; hydrogen bond N4-H···O13 2.14 Å; hydrogen bond O14-H···O1 1.87 Å, 0.094
- 3: O1-C2-C3-N4 -125°; C2-C3-N4-C5 88°; C3-N4-C5-C6 -21°; C2-C3-C12-O13 129°; C3-C12-O14-H22 -179°, 0.111
- 4: O1-C2-C3-N4 -9°; C2-C3-N4-C5 156°; C3-N4-C5-C6 18°; C2-C3-C12-O13 -69°; C3-C12-O14-H22 -179°, 0.115
- 5: O1-C2-C3-N4 8°; C2-C3-N4-C5 -173°; C3-N4-C5-C6 162°; C2-C3-C12-O13 -87°; C3-C12-O14-H22 -179°, 0.118

O=CN[C@H](C(=O)O)c1ccccc1

- 1: O1-C2-N3-C4 -1°; C2-N3-C4-C5 -155°; N3-C4-C5-O6 -17°; C4-C5-O7-H17 177°; N3-C4-C8-C9 77°, 0.000
- 2: O1-C2-N3-C4 -7°; C2-N3-C4-C5 -64°; N3-C4-C5-O6 -28°; C4-C5-O7-H17 178°; N3-C4-C8-C9 -107°, 0.039
- 3: O1-C2-N3-C4 9°; C2-N3-C4-C5 -79°; N3-C4-C5-O6 -119°; C4-C5-O7-H17 -2°; N3-C4-C8-C9 -110°; hydrogen bond O7-H···O1 1.76 Å, 0.059
- 4: O1-C2-N3-C4 4°; C2-N3-C4-C5 -150°; N3-C4-C5-O6 153°; C4-C5-O7-H17 -179°; N3-C4-C8-C9 82°, 0.121
- 5: O1-C2-N3-C4 -177°; C2-N3-C4-C5 -176°; N3-C4-C5-O6 -14°; C4-C5-O7-H17 177°; N3-C4-C8-C9 40°, 0.125

O=CN[C@H](C(=O)O)c1ccco1

- 1: O1-C2-N3-C4 -11°; C2-N3-C4-C5 -74°; N3-C4-C5-O6 -15°; C4-C5-O7-H16 179°; N3-C4-C8-C9 -126°, 0.000
- 2: O1-C2-N3-C4 -4°; C2-N3-C4-C5 -159°; N3-C4-C5-O6 -8°; C4-C5-O7-H16 177°; N3-C4-C8-C9 28°, 0.008
- 3: O1-C2-N3-C4 -8°; C2-N3-C4-C5 -67°; N3-C4-C5-O6 -31°; C4-C5-O7-H16 178°; N3-C4-C8-C9 88°, 0.022
- 4: O1-C2-N3-C4 -11°; C2-N3-C4-C5 71°; N3-C4-C5-O6 125°; C4-C5-O7-H16 3°; N3-C4-C8-C9 129°; hydrogen bond O7-H···O1 1.71 Å, 0.046
- 5: O1-C2-N3-C4 3°; C2-N3-C4-C5 -143°; N3-C4-C5-O6 160°; C4-C5-O7-H16 -177°; N3-C4-C8-C9 -108°, 0.067

O=CN[C@H](C(=O)O)c1ccncc1

- 1: O1-C2-N3-C4 -1°; C2-N3-C4-C5 -156°; N3-C4-C5-O6 -16°; C4-C5-O7-H17 177°; N3-C4-C8-C9 -99°, 0.000
- 2: O1-C2-N3-C4 -8°; C2-N3-C4-C5 -65°; N3-C4-C5-O6 -28°; C4-C5-O7-H17 178°; N3-C4-C8-C9 74°, 0.057
- 3: O1-C2-N3-C4 8°; C2-N3-C4-C5 -79°; N3-C4-C5-O6 -117°; C4-C5-O7-H17 -3°; N3-C4-C8-C9 -111°; hydrogen bond O7-H···O1 1.76 Å, 0.080
- 4: O1-C2-N3-C4 3°; C2-N3-C4-C5 -150°; N3-C4-C5-O6 154°; C4-C5-O7-H17 -179°; N3-C4-C8-C9 -92°, 0.122
- 5: O1-C2-N3-C4 2°; C2-N3-C4-C5 -80°; N3-C4-C5-O6 -109°; C4-C5-O7-H17 -5°; N3-C4-C8-C9 159°; hydrogen bond O7-H···O1 1.82 Å, 0.138